Conformers, calculated (gas phase, atoms numbered as in the SMILES, hydrogens last, ±0.4 kJ/mol)

**C=CC/N=C\CS(C)(=O)=O**

conformer: shape | relative energy (kJ/mol)
1: C1-C2-C3-N4 -130°; C2-C3-N4-C5 89°; N4-C5-C6-S7 -130°; C5-C6-S7-C8 63° | 0.0
2: C1-C2-C3-N4 -2°; C2-C3-N4-C5 126°; N4-C5-C6-S7 -106°; C5-C6-S7-C8 67° | 0.8
3: C1-C2-C3-N4 -6°; C2-C3-N4-C5 85°; N4-C5-C6-S7 116°; C5-C6-S7-C8 -64° | 1.4

**CC(=O)C/C=N/CC#N**

1: C1-C2-C4-C5 172°; C2-C4-C5-N6 -125°; C5-N6-C7-C8 119° | 0.0
2: C1-C2-C4-C5 -167°; C2-C4-C5-N6 134°; C5-N6-C7-C8 125° | 1.5
3: C1-C2-C4-C5 -86°; C2-C4-C5-N6 105°; C5-N6-C7-C8 118° | 2.3

**CC(=O)C/C=N/CCO**

1: C1-C2-C4-C5 168°; C2-C4-C5-N6 -129°; C5-N6-C7-C8 -133°; N6-C7-C8-O9 -58°; C7-C8-O9-H20 46° | 0.0
2: C1-C2-C4-C5 -167°; C2-C4-C5-N6 126°; C5-N6-C7-C8 -132°; N6-C7-C8-O9 -58°; C7-C8-O9-H20 45°; hydrogen bond O9-H···N6 2.29 Å | 0.2
3: C1-C2-C4-C5 -176°; C2-C4-C5-N6 125°; C5-N6-C7-C8 -132°; N6-C7-C8-O9 -58°; C7-C8-O9-H20 45° | 0.2
4: C1-C2-C4-C5 91°; C2-C4-C5-N6 -106°; C5-N6-C7-C8 -130°; N6-C7-C8-O9 -58°; C7-C8-O9-H20 45°; hydrogen bond O9-H···N6 2.30 Å | 0.9
5: C1-C2-C4-C5 -92°; C2-C4-C5-N6 108°; C5-N6-C7-C8 -131°; N6-C7-C8-O9 -59°; C7-C8-O9-H20 47° | 1.0

**CC(=O)C/C=N\CCO**

1: C1-C2-C4-C5 -160°; C2-C4-C5-N6 -114°; C5-N6-C7-C8 94°; N6-C7-C8-O9 -70°; C7-C8-O9-H20 72°; hydrogen bond O9-H···O3 2.12 Å | 0.0
2: C1-C2-C4-C5 -61°; C2-C4-C5-N6 -76°; C5-N6-C7-C8 110°; N6-C7-C8-O9 -67°; C7-C8-O9-H20 -67°; hydrogen bond O9-H···O3 2.25 Å | 4.0
3: C1-C2-C4-C5 65°; C2-C4-C5-N6 87°; C5-N6-C7-C8 -157°; N6-C7-C8-O9 -56°; C7-C8-O9-H20 48°; hydrogen bond O9-H···N6 2.26 Å | 5.9
4: C1-C2-C4-C5 76°; C2-C4-C5-N6 -109°; C5-N6-C7-C8 -176°; N6-C7-C8-O9 -57°; C7-C8-O9-H20 53°; hydrogen bond O9-H···N6 2.29 Å | 6.2
5: C1-C2-C4-C5 83°; C2-C4-C5-N6 -113°; C5-N6-C7-C8 170°; N6-C7-C8-O9 57°; C7-C8-O9-H20 -51°; hydrogen bond O9-H···N6 2.29 Å | 6.6